Calculated reaction energies (gas phase, 298.15 K, ±0.7 kcal/mol):

{"reaction": "CC(=O)NC1C=CC(Cl)C=C1 + Br ⇌ CC(=O)NC1C=CC(Cl)CC1Br", "delta_h_kcal_per_mol": -17.2, "delta_g_kcal_per_mol": -5.9}
{"reaction": "CC(=O)NC1C=CC(Cl)C=C1 + ClCl ⇌ CC(=O)NC1C=CC(Cl)(Cl)C=C1 + Cl", "delta_h_kcal_per_mol": -27.3, "delta_g_kcal_per_mol": -26.6}
{"reaction": "CC(=O)NC1C=CC(Cl)C=C1 + Cl ⇌ CC(=O)NC1C=CC(Cl)CC1Cl", "delta_h_kcal_per_mol": -15.2, "delta_g_kcal_per_mol": -4.0}
{"reaction": "CC(=O)NC1C=CC(Cl)C=C1 + ClCl ⇌ O=C(CCl)NC1C=CC(Cl)C=C1 + Cl", "delta_h_kcal_per_mol": -26.7, "delta_g_kcal_per_mol": -25.4}
{"reaction": "CC(=O)NC1C=CC(Cl)C=C1 + O ⇌ CC(=O)NC1C=CC(Cl)CC1O", "delta_h_kcal_per_mol": -12.4, "delta_g_kcal_per_mol": -0.2}
{"reaction": "CC(=O)NC1C=CC(Cl)C=C1 + Br ⇌ CC(=O)NC1C=CC(Cl)C(Br)C1", "delta_h_kcal_per_mol": -16.4, "delta_g_kcal_per_mol": -5.0}
{"reaction": "CC(=O)NC1C=CC(Cl)C=C1 + O ⇌ CC(=O)NC1C=CC(O)C=C1 + Cl", "delta_h_kcal_per_mol": 5.1, "delta_g_kcal_per_mol": 5.4}
{"reaction": "CC(=O)NC1C=CC(Cl)C=C1 + O ⇌ CC(=O)NC1C=CC(Cl)C(O)C1", "delta_h_kcal_per_mol": -12.2, "delta_g_kcal_per_mol": -0.1}
{"reaction": "CC(=O)NC1C=CC(N)C=C1 + ClCl ⇌ CC(=O)NC1C=CC(N)(Cl)C=C1 + Cl", "delta_h_kcal_per_mol": -34.9, "delta_g_kcal_per_mol": -34.0}
{"reaction": "CC(=O)NC1C=CC(N)C=C1 + [H][H] ⇌ CC(=O)NC1C=CC(N)CC1", "delta_h_kcal_per_mol": -28.2, "delta_g_kcal_per_mol": -19.2}
{"reaction": "CC(=O)NC1C=CC(N)C=C1 + Br ⇌ CC(=O)NC1C=CC(N)CC1Br", "delta_h_kcal_per_mol": -16.6, "delta_g_kcal_per_mol": -5.2}
{"reaction": "CC(=O)NC1C=CC(N)C=C1 + O ⇌ CC(=O)NC1C=CC(N)C(O)C1", "delta_h_kcal_per_mol": -13.8, "delta_g_kcal_per_mol": -1.3}
{"reaction": "CC(=O)NC1C=CC(N)C=C1 + Br ⇌ CC(=O)NC1C=CC(N)C(Br)C1", "delta_h_kcal_per_mol": -18.1, "delta_g_kcal_per_mol": -6.9}
{"reaction": "CC(=O)NC1C=CC(N)C=C1 + ClCl ⇌ NC1C=CC(NC(=O)CCl)C=C1 + Cl", "delta_h_kcal_per_mol": -27.0, "delta_g_kcal_per_mol": -25.8}
{"reaction": "CC(=O)NC1C=CC(N)C=C1 + C ⇌ CC + NC1C=CC(NC=O)C=C1", "delta_h_kcal_per_mol": 8.9, "delta_g_kcal_per_mol": 8.7}
{"reaction": "CC(=O)NC1C=CC(N)C=C1 + Cl ⇌ CC(=O)NC1C=CC(N)C(Cl)C1", "delta_h_kcal_per_mol": -16.2, "delta_g_kcal_per_mol": -5.0}
{"reaction": "CC(=O)NC1C=CC(P(C)C)C=C1 + Br ⇌ CC(=O)NC1C=CC(P(C)C)CC1Br", "delta_h_kcal_per_mol": -15.6, "delta_g_kcal_per_mol": -4.2}
{"reaction": "CC(=O)NC1C=CC(P(C)C)C=C1 + Cl ⇌ CC(=O)NC1C=CC(P(C)C)CC1Cl", "delta_h_kcal_per_mol": -13.5, "delta_g_kcal_per_mol": -2.3}
{"reaction": "CC(=O)NC1C=CC(P(C)C)C=C1 + [H][H] ⇌ CC(=O)NC1C=CC(P(C)C)CC1", "delta_h_kcal_per_mol": -26.2, "delta_g_kcal_per_mol": -17.1}
{"reaction": "CC(=O)NC1C=CC(P(C)C)C=C1 + O ⇌ CC(=O)NC1C=CC(P(C)C)CC1O", "delta_h_kcal_per_mol": -10.7, "delta_g_kcal_per_mol": 1.7}
{"reaction": "CC(=O)NC1C=CC(P(C)C)C=C1 + O ⇌ CC(=O)O + CP(C)C1C=CC(N)C=C1", "delta_h_kcal_per_mol": 5.6, "delta_g_kcal_per_mol": 4.2}
{"reaction": "CC(=O)NC1C=CC(P(C)C)C=C1 + O ⇌ CC(=O)NC1C=CC(P(C)C)C(O)C1", "delta_h_kcal_per_mol": -9.3, "delta_g_kcal_per_mol": 2.9}
{"reaction": "CC(=O)NC1C=CC(P(C)C)C=C1 + ClCl ⇌ CC(=O)NC1C=CC(P(C)CCl)C=C1 + Cl", "delta_h_kcal_per_mol": -26.8, "delta_g_kcal_per_mol": -25.8}
{"reaction": "CC(=O)NC1C=CC(P(C)C)C=C1 + BrBr ⇌ CC(=O)NC1C=CC(P(C)C)C(Br)C1Br", "delta_h_kcal_per_mol": -25.8, "delta_g_kcal_per_mol": -13.5}
{"reaction": "CC(=O)NC1C=CC(c2ccc(C)cc2)C=C1 + BrBr ⇌ CC(=O)NC1C=CC(c2ccc(C)cc2)C(Br)C1Br", "delta_h_kcal_per_mol": -28.4, "delta_g_kcal_per_mol": -16.2}
{"reaction": "CC(=O)NC1C=CC(c2ccc(C)cc2)C=C1 + O ⇌ CC(=O)O + Cc1ccc(C2C=CC(N)C=C2)cc1", "delta_h_kcal_per_mol": 5.6, "delta_g_kcal_per_mol": 4.1}
{"reaction": "CC(=O)NC1C=CC(c2ccc(C)cc2)C=C1 + [H][H] ⇌ CC(=O)NC1C=CC(c2ccc(C)cc2)CC1", "delta_h_kcal_per_mol": -27.8, "delta_g_kcal_per_mol": -18.8}
{"reaction": "CC(=O)NC1C=CC(c2ccc(C)cc2)C=C1 + ClCl ⇌ CC(=O)NC1C=CC(c2ccc(C)c(Cl)c2)C=C1 + Cl", "delta_h_kcal_per_mol": -30.4, "delta_g_kcal_per_mol": -29.1}
{"reaction": "CC(=O)NC1C=CC(c2ccc(C)cc2)C=C1 + ClCl ⇌ CC(=O)NC1(Cl)C=CC(c2ccc(C)cc2)C=C1 + Cl", "delta_h_kcal_per_mol": -29.6, "delta_g_kcal_per_mol": -28.9}
{"reaction": "CC(=O)NC1C=CC(c2ccc(C)cc2)C=C1 + O[N+](=O)[O-] ⇌ CC(=O)NC1C=CC(c2ccc(C)cc2[N+](=O)[O-])C=C1 + O", "delta_h_kcal_per_mol": -28.5, "delta_g_kcal_per_mol": -26.6}
{"reaction": "CC(=O)NC1C=CC(c2ccc(C)cc2)C=C1 + ClCl ⇌ CC(=O)NC1C=CC(Cl)(c2ccc(C)cc2)C=C1 + Cl", "delta_h_kcal_per_mol": -29.4, "delta_g_kcal_per_mol": -28.5}
{"reaction": "CC(=O)NC1C=CC(c2ccc(C)cc2)C=C1 + C ⇌ CC + Cc1ccc(C2C=CC(NC=O)C=C2)cc1", "delta_h_kcal_per_mol": 8.8, "delta_g_kcal_per_mol": 8.5}
{"reaction": "CC(=O)NC1C=CCC=C1 + [H][H] ⇌ CC(=O)NC1C=CCCC1", "delta_h_kcal_per_mol": -27.5, "delta_g_kcal_per_mol": -18.4}
{"reaction": "CC(=O)NC1C=CCC=C1 + O ⇌ CC(=O)NC1C=CCCC1O", "delta_h_kcal_per_mol": -12.0, "delta_g_kcal_per_mol": 0.4}
{"reaction": "CC(=O)NC1C=CCC=C1 + ClCl ⇌ CC(=O)NC1(Cl)C=CCC=C1 + Cl", "delta_h_kcal_per_mol": -28.6, "delta_g_kcal_per_mol": -27.7}
{"reaction": "CC(=O)NC1C=CCC=C1 + ClCl ⇌ CC(=O)NC1C=CC(Cl)C=C1 + Cl", "delta_h_kcal_per_mol": -29.5, "delta_g_kcal_per_mol": -28.6}
{"reaction": "CC(=O)NC1C=CCC=C1 + O ⇌ CC(=O)O + NC1C=CCC=C1", "delta_h_kcal_per_mol": 5.6, "delta_g_kcal_per_mol": 4.5}
{"reaction": "CC(=O)NC1C=CCC=C1 + Cl ⇌ CC(=O)NC1C=CCC(Cl)C1", "delta_h_kcal_per_mol": -14.6, "delta_g_kcal_per_mol": -3.5}
{"reaction": "CC(=O)NC1C=CCC=C1 + C ⇌ CC + O=CNC1C=CCC=C1", "delta_h_kcal_per_mol": 8.8, "delta_g_kcal_per_mol": 8.6}
{"reaction": "CC(=O)NC1C=CCC=C1 + BrBr ⇌ CC(=O)NC1C=CCC(Br)C1Br", "delta_h_kcal_per_mol": -28.7, "delta_g_kcal_per_mol": -16.4}
{"reaction": "CC(=O)OC1C=CC(C(N)=O)C=C1 + ClCl ⇌ CC(=O)OC1C=CC(Cl)(C(N)=O)C=C1 + Cl", "delta_h_kcal_per_mol": -26.8, "delta_g_kcal_per_mol": -26.0}
{"reaction": "CC(=O)OC1C=CC(C(N)=O)C=C1 + O ⇌ CC(=O)OC1C=CC(C(=O)O)C=C1 + N", "delta_h_kcal_per_mol": 3.8, "delta_g_kcal_per_mol": 4.1}
{"reaction": "CC(=O)OC1C=CC(C(N)=O)C=C1 + [H][H] ⇌ CC(=O)OC1C=CC(C(N)=O)CC1", "delta_h_kcal_per_mol": -27.5, "delta_g_kcal_per_mol": -18.2}
{"reaction": "CC(=O)OC1C=CC(C(N)=O)C=C1 + Cl ⇌ CC(=O)OC1C=CC(C(N)=O)CC1Cl", "delta_h_kcal_per_mol": -12.3, "delta_g_kcal_per_mol": -1.9}
{"reaction": "CC(=O)OC1C=CC(C(N)=O)C=C1 + Br ⇌ CC(=O)OC1C=CC(C(N)=O)CC1Br", "delta_h_kcal_per_mol": -13.9, "delta_g_kcal_per_mol": -4.2}
{"reaction": "CC(=O)OC1C=CC(C(N)=O)C=C1 + Br ⇌ CC(=O)OC1C=CC(C(N)=O)C(Br)C1", "delta_h_kcal_per_mol": -15.7, "delta_g_kcal_per_mol": -4.2}
{"reaction": "CC(=O)OC1C=CC(C(N)=O)C=C1 + BrBr ⇌ CC(=O)OC1C=CC(C(N)=O)C(Br)C1Br", "delta_h_kcal_per_mol": -25.7, "delta_g_kcal_per_mol": -13.6}
{"reaction": "CC(=O)OC1C=CC(C(N)=O)C=C1 + C ⇌ CC(=O)OC1C=CC(C)C=C1 + NC=O", "delta_h_kcal_per_mol": 9.4, "delta_g_kcal_per_mol": 6.2}
{"reaction": "CC(=O)OC1C=CC(C)C=C1 + BrBr ⇌ CC(=O)OC1C=CC(C)C(Br)C1Br", "delta_h_kcal_per_mol": -27.5, "delta_g_kcal_per_mol": -15.4}
{"reaction": "CC(=O)OC1C=CC(C)C=C1 + [H][H] ⇌ CC(=O)OC1C=CC(C)CC1", "delta_h_kcal_per_mol": -28.1, "delta_g_kcal_per_mol": -19.1}
{"reaction": "CC(=O)OC1C=CC(C)C=C1 + O ⇌ CC(=O)OC1C=CC(C)C(O)C1", "delta_h_kcal_per_mol": -10.2, "delta_g_kcal_per_mol": 1.3}
{"reaction": "CC(=O)OC1C=CC(C)C=C1 + Cl ⇌ CC(=O)OC1C=CC(C)C(Cl)C1", "delta_h_kcal_per_mol": -15.0, "delta_g_kcal_per_mol": -4.1}
{"reaction": "CC(=O)OC1C=CC(C)C=C1 + Cl ⇌ CC(=O)OC1C=CC(C)CC1Cl", "delta_h_kcal_per_mol": -14.5, "delta_g_kcal_per_mol": -3.6}
{"reaction": "CC(=O)OC1C=CC(C)C=C1 + O ⇌ CC(=O)O + CC1C=CC(O)C=C1", "delta_h_kcal_per_mol": 3.1, "delta_g_kcal_per_mol": 1.6}
{"reaction": "CC(=O)OC1C=CC(C)C=C1 + ClCl ⇌ CC(=O)OC1C=CC(CCl)C=C1 + Cl", "delta_h_kcal_per_mol": -28.2, "delta_g_kcal_per_mol": -27.5}
{"reaction": "CC(=O)OC1C=CC(C)C=C1 + O ⇌ CC(=O)OC1C=CC(C)CC1O", "delta_h_kcal_per_mol": -10.2, "delta_g_kcal_per_mol": 2.0}
{"reaction": "CC(=O)OC1C=CC(OC(F)(F)F)C=C1 + O ⇌ CC(=O)OC1C=CC(OC(F)(F)F)C(O)C1", "delta_h_kcal_per_mol": -11.2, "delta_g_kcal_per_mol": 0.6}
{"reaction": "CC(=O)OC1C=CC(OC(F)(F)F)C=C1 + Br ⇌ CC(=O)OC1C=CC(OC(F)(F)F)C(Br)C1", "delta_h_kcal_per_mol": -16.7, "delta_g_kcal_per_mol": -5.5}
{"reaction": "CC(=O)OC1C=CC(OC(F)(F)F)C=C1 + ClCl ⇌ O=C(CCl)OC1C=CC(OC(F)(F)F)C=C1 + Cl", "delta_h_kcal_per_mol": -22.4, "delta_g_kcal_per_mol": -21.3}
{"reaction": "CC(=O)OC1C=CC(OC(F)(F)F)C=C1 + O ⇌ CC(=O)O + OC1C=CC(OC(F)(F)F)C=C1", "delta_h_kcal_per_mol": 2.8, "delta_g_kcal_per_mol": 1.1}
{"reaction": "CC(=O)OC1C=CC(OC(F)(F)F)C=C1 + Cl ⇌ CC(=O)OC1C=CC(OC(F)(F)F)CC1Cl", "delta_h_kcal_per_mol": -15.0, "delta_g_kcal_per_mol": -3.8}
{"reaction": "CC(=O)OC1C=CC(OC(F)(F)F)C=C1 + BrBr ⇌ CC(=O)OC1C=CC(OC(F)(F)F)C(Br)C1Br", "delta_h_kcal_per_mol": -25.7, "delta_g_kcal_per_mol": -13.4}
{"reaction": "CC(=O)OC1C=CC(OC(F)(F)F)C=C1 + O ⇌ CC(=O)OC1C=CC(OC(F)(F)F)CC1O", "delta_h_kcal_per_mol": -11.9, "delta_g_kcal_per_mol": 0.0}
{"reaction": "CC(=O)OC1C=CC(OC(F)(F)F)C=C1 + Br ⇌ CC(=O)OC1C=CC(OC(F)(F)F)CC1Br", "delta_h_kcal_per_mol": -17.0, "delta_g_kcal_per_mol": -5.7}